Heats of reaction (calculated, gas phase, 298.15 K, ±0.02 to 0.04 eV)

{"reaction": "C=CC=C(F)C=O + hydrogen peroxide (OO) ⇌ C=CC=C(F)C(=O)O + water (O)", "heat_of_reaction_ev": -3.716, "delta_g_ev": -3.660, "log10_k": 61.9}
{"reaction": "C=CC=C(F)C=O + methylamine (CN) ⇌ C=CC=C(F)C=NC + water (O)", "heat_of_reaction_ev": -0.270, "delta_g_ev": -0.215, "log10_k": 3.6}
{"reaction": "C=CC=C(N)C(=O)CC(C)=O + hydroxylamine (NO) ⇌ C=CC=C(N)C(CC(C)=O)=NO + water (O)", "heat_of_reaction_ev": -0.391, "delta_g_ev": -0.307, "log10_k": 5.2}
{"reaction": "C=CC=C(N)C(=O)CC(C)=O + 1,3-butadiene (C=CC=C) ⇌ C=CC1CC=CCC1(N)C(=O)CC(C)=O", "heat_of_reaction_ev": -1.228, "delta_g_ev": -0.554, "log10_k": 9.4}
{"reaction": "C=CC=C(N)C(=O)c1ccc(C)cc1 + methane (C) ⇌ C=C(N)C(=O)c1ccc(C)cc1 + propene (C=CC)", "heat_of_reaction_ev": 0.399, "delta_g_ev": 0.311, "log10_k": -5.3}
{"reaction": "C=CC=C(N)C(=O)c1ccc(C)cc1 + hydrogen bromide (Br) ⇌ Cc1ccc(C(=O)C(N)=CCCBr)cc1", "heat_of_reaction_ev": -0.550, "delta_g_ev": -0.060, "log10_k": 1.0}
{"reaction": "C=CC=C(NC(C)=O)C(=O)P(C)C + hydrogen chloride (Cl) ⇌ C=CC(Cl)C(NC(C)=O)C(=O)P(C)C", "heat_of_reaction_ev": -0.314, "delta_g_ev": 0.142, "log10_k": -2.4}
{"reaction": "C=CC=C(NC(C)=O)C(=O)P(C)C + 1,3-butadiene (C=CC=C) ⇌ CC(=O)NC(=CC1CC=CCC1)C(=O)P(C)C", "heat_of_reaction_ev": -1.453, "delta_g_ev": -0.798, "log10_k": 13.5}
{"reaction": "C=CC=C(O)C(=O)CCl + hydrogen cyanide (C#N) ⇌ C=CC=C(O)C(O)(C#N)CCl", "heat_of_reaction_ev": -0.306, "delta_g_ev": 0.191, "log10_k": -3.2}
{"reaction": "C=CC=C(O)C(=O)CCl + bromine (BrBr) ⇌ C=CC(Br)C(O)(Br)C(=O)CCl", "heat_of_reaction_ev": -0.765, "delta_g_ev": -0.258, "log10_k": 4.4}
{"reaction": "C=CC=C(O)C=O + bromine (BrBr) ⇌ O=CC(O)=CC(Br)CBr", "heat_of_reaction_ev": -1.035, "delta_g_ev": -0.561, "log10_k": 9.5}
{"reaction": "C=CC=C(O)C=O + hydrogen ([H][H]) ⇌ CCC=C(O)C=O", "heat_of_reaction_ev": -1.125, "delta_g_ev": -0.770, "log10_k": 13.0}
{"reaction": "C=CC=C(OC(F)(F)F)C(=O)c1ccco1 + nitric acid (O[N+](=O)[O-]) ⇌ C=CC=C(OC(F)(F)F)C(=O)c1occc1[N+](=O)[O-] + water (O)", "heat_of_reaction_ev": -0.872, "delta_g_ev": -0.804, "log10_k": 13.6}
{"reaction": "C=CC=C(OC(F)(F)F)C(=O)c1ccco1 + methylamine (CN) ⇌ C=CC=C(OC(F)(F)F)C(=NC)c1ccco1 + water (O)", "heat_of_reaction_ev": -0.060, "delta_g_ev": -0.002, "log10_k": 0.0}
{"reaction": "C=CC=C(OC)C(=O)C#N + hydrogen bromide (Br) ⇌ C=CCC(Br)(OC)C(=O)C#N", "heat_of_reaction_ev": -0.341, "delta_g_ev": 0.155, "log10_k": -2.6}
{"reaction": "C=CC=C(OC)C(=O)C#N + ethylene (C=C) ⇌ COC1(C(=O)C#N)C=CCCC1", "heat_of_reaction_ev": -1.579, "delta_g_ev": -0.949, "log10_k": 16.0}